# Bond strengths (computed, isolated molecules, 298.15 K, some bonds left out, from a machine-learned potential, ±0.019 eV)

## C=C(C)S(C)=O

{"bond": "C-H", "radicals_formed": "[CH]=C(C)S(C)=O + [H] (hydrogen atom)", "bond_dissociation_enthalpy_ev": 4.807}
{"bond": "C-H", "radicals_formed": "[CH2]S(=O)C(=C)C + [H] (hydrogen atom)", "bond_dissociation_enthalpy_ev": 4.412}
{"bond": "C-C", "radicals_formed": "C=[C]S(C)=O + [CH3] (methyl radical)", "bond_dissociation_enthalpy_ev": 4.355}
{"bond": "C-H", "radicals_formed": "[CH2]C(=C)S(C)=O + [H] (hydrogen atom)", "bond_dissociation_enthalpy_ev": 3.862}
{"bond": "C-S", "radicals_formed": "C=[C]C + C[S]=O", "bond_dissociation_enthalpy_ev": 2.700}
{"bond": "C-S", "radicals_formed": "C=C(C)[S]=O + [CH3] (methyl radical)", "bond_dissociation_enthalpy_ev": 2.218}

## CCCOC[N+](=O)[O-]

{"bond": "C-H", "radicals_formed": "[CH2]CCOC[N+](=O)[O-] + [H] (hydrogen atom)", "bond_dissociation_enthalpy_ev": 4.411}
{"bond": "C-H", "radicals_formed": "C[CH]COC[N+](=O)[O-] + [H] (hydrogen atom)", "bond_dissociation_enthalpy_ev": 4.334}
{"bond": "C-H", "radicals_formed": "CC[CH]OC[N+](=O)[O-] + [H] (hydrogen atom)", "bond_dissociation_enthalpy_ev": 4.222}
{"bond": "C-H", "radicals_formed": "CCCO[CH][N+](=O)[O-] + [H] (hydrogen atom)", "bond_dissociation_enthalpy_ev": 4.062}
{"bond": "C-C", "radicals_formed": "[CH3] (methyl radical) + [CH2]COC[N+](=O)[O-]", "bond_dissociation_enthalpy_ev": 3.942}
{"bond": "C-C", "radicals_formed": "[CH2]C (ethyl radical) + [CH2]OC[N+](=O)[O-]", "bond_dissociation_enthalpy_ev": 3.882}
{"bond": "C-O", "radicals_formed": "[CH2]CC + [O]C[N+](=O)[O-]", "bond_dissociation_enthalpy_ev": 3.835}
{"bond": "C-O", "radicals_formed": "CCC[O] + [CH2][N+](=O)[O-]", "bond_dissociation_enthalpy_ev": 3.779}
{"bond": "C-N", "radicals_formed": "[CH2]OCCC + O=[N+][O-]", "bond_dissociation_enthalpy_ev": 2.563}

## C=NCS

{"bond": "C-H", "radicals_formed": "[CH]=NCS + [H] (hydrogen atom)", "bond_dissociation_enthalpy_ev": 4.237}
{"bond": "S-H", "radicals_formed": "C=NC[S] + [H] (hydrogen atom)", "bond_dissociation_enthalpy_ev": 3.792}
{"bond": "C-H", "radicals_formed": "C=N[CH]S + [H] (hydrogen atom)", "bond_dissociation_enthalpy_ev": 3.517}
{"bond": "C-N", "radicals_formed": "C=[N] + [CH2]S", "bond_dissociation_enthalpy_ev": 2.874}
{"bond": "C-S", "radicals_formed": "[CH2]N=C + [SH] (sulfanyl radical)", "bond_dissociation_enthalpy_ev": 2.672}

## ClCC1C=C1

{"bond": "C-H", "radicals_formed": "ClCC1[C]=C1 + [H] (hydrogen atom)", "bond_dissociation_enthalpy_ev": 4.718}
{"bond": "C-H", "radicals_formed": "ClC[C]1C=C1 + [H] (hydrogen atom)", "bond_dissociation_enthalpy_ev": 4.235}
{"bond": "C-H", "radicals_formed": "Cl[CH]C1C=C1 + [H] (hydrogen atom)", "bond_dissociation_enthalpy_ev": 4.096}
{"bond": "C-C", "radicals_formed": "[CH2]Cl + [CH]1C=C1", "bond_dissociation_enthalpy_ev": 3.898}
{"bond": "C-Cl", "radicals_formed": "[Cl] (chlorine atom) + [CH2]C1C=C1", "bond_dissociation_enthalpy_ev": 3.514}

## CCc1ccc(CO)s1

{"bond": "C-H", "radicals_formed": "CCc1[c]cc(CO)s1 + [H] (hydrogen atom)", "bond_dissociation_enthalpy_ev": 4.999}
{"bond": "C-H", "radicals_formed": "CCc1c[c]c(CO)s1 + [H] (hydrogen atom)", "bond_dissociation_enthalpy_ev": 4.994}
{"bond": "C-C", "radicals_formed": "[CH2]C (ethyl radical) + OCc1cc[c]s1", "bond_dissociation_enthalpy_ev": 4.646}
{"bond": "O-H", "radicals_formed": "CCc1ccc(C[O])s1 + [H] (hydrogen atom)", "bond_dissociation_enthalpy_ev": 4.612}
{"bond": "C-C", "radicals_formed": "CCc1cc[c]s1 + [CH2]O", "bond_dissociation_enthalpy_ev": 4.517}
{"bond": "C-H", "radicals_formed": "[CH2]Cc1ccc(CO)s1 + [H] (hydrogen atom)", "bond_dissociation_enthalpy_ev": 4.412}
{"bond": "C-H", "radicals_formed": "C[CH]c1ccc(CO)s1 + [H] (hydrogen atom)", "bond_dissociation_enthalpy_ev": 3.644}
{"bond": "C-H", "radicals_formed": "CCc1ccc([CH]O)s1 + [H] (hydrogen atom)", "bond_dissociation_enthalpy_ev": 3.590}
{"bond": "C-O", "radicals_formed": "[CH2]c1ccc(CC)s1 + [OH] (hydroxyl radical)", "bond_dissociation_enthalpy_ev": 3.401}
{"bond": "C-C", "radicals_formed": "[CH3] (methyl radical) + [CH2]c1ccc(CO)s1", "bond_dissociation_enthalpy_ev": 3.244}

## N#CC1COCSC1

{"bond": "C-C", "radicals_formed": "[C]#N + [CH]1COCSC1", "bond_dissociation_enthalpy_ev": 5.077}
{"bond": "C-H", "radicals_formed": "N#CC1[CH]SCOC1 + [H] (hydrogen atom)", "bond_dissociation_enthalpy_ev": 4.040}
{"bond": "C-H", "radicals_formed": "N#CC1CO[CH]SC1 + [H] (hydrogen atom)", "bond_dissociation_enthalpy_ev": 3.975}
{"bond": "C-H", "radicals_formed": "N#C[C]1COCSC1 + [H] (hydrogen atom)", "bond_dissociation_enthalpy_ev": 3.940}

## NC=CC=CCN

{"bond": "C-C", "radicals_formed": "[CH]=CN + [CH]=CCN", "bond_dissociation_enthalpy_ev": 5.121}
{"bond": "C-H", "radicals_formed": "NC=CC=[C]CN + [H] (hydrogen atom)", "bond_dissociation_enthalpy_ev": 4.732}
{"bond": "C-H", "radicals_formed": "N[C]=CC=CCN + [H] (hydrogen atom)", "bond_dissociation_enthalpy_ev": 4.652}
{"bond": "C-H", "radicals_formed": "NC=[C]C=CCN + [H] (hydrogen atom)", "bond_dissociation_enthalpy_ev": 4.562}
{"bond": "C-N", "radicals_formed": "[NH2] (amino radical) + [CH]=CC=CCN", "bond_dissociation_enthalpy_ev": 4.467}
{"bond": "N-H", "radicals_formed": "[NH]CC=CC=CN + [H] (hydrogen atom)", "bond_dissociation_enthalpy_ev": 4.357}
{"bond": "C-H", "radicals_formed": "NC=C[C]=CCN + [H] (hydrogen atom)", "bond_dissociation_enthalpy_ev": 4.280}
{"bond": "C-C", "radicals_formed": "[CH]=CC=CN + [CH2]N", "bond_dissociation_enthalpy_ev": 4.082}
{"bond": "N-H", "radicals_formed": "[NH]C=CC=CCN + [H] (hydrogen atom)", "bond_dissociation_enthalpy_ev": 3.517}
{"bond": "C-H", "radicals_formed": "N[CH]C=CC=CN + [H] (hydrogen atom)", "bond_dissociation_enthalpy_ev": 3.143}
{"bond": "C-N", "radicals_formed": "[CH2]C=CC=CN + [NH2] (amino radical)", "bond_dissociation_enthalpy_ev": 2.779}

## Fc1c[nH]c(F)n1

{"bond": "C-F", "radicals_formed": "Fc1c[nH][c]n1 + [F] (fluorine atom)", "bond_dissociation_enthalpy_ev": 5.615}
{"bond": "C-F", "radicals_formed": "[F] (fluorine atom) + Fc1n[c]c[nH]1", "bond_dissociation_enthalpy_ev": 5.615}
{"bond": "C-H", "radicals_formed": "Fc1[c][nH]c(F)n1 + [H] (hydrogen atom)", "bond_dissociation_enthalpy_ev": 5.333}
{"bond": "N-H", "radicals_formed": "FC1=C[N]C(F)=N1 + [H] (hydrogen atom)", "bond_dissociation_enthalpy_ev": 3.732}